Bond dissociation enthalpy by substituent (computed, isolated molecules, 298.15 K, ±0.6 kcal/mol):

substituent             molecule                        product                                  bond dissociation enthalpy (kcal/mol)
sulfooxy                CS(=O)(=O)COC(=O)COS(=O)(=O)O   CS(=O)(=O)[CH]OC(=O)COS(=O)(=O)O + [H]   98.7
methyl                  CCC(=O)OCS(C)(=O)=O             CCC(=O)O[CH]S(C)(=O)=O + [H]             98.9
isopropyl               CC(C)CC(=O)OCS(C)(=O)=O         CC(C)CC(=O)O[CH]S(C)(=O)=O + [H]         99.2
methoxy                 COCC(=O)OCS(C)(=O)=O            COCC(=O)O[CH]S(C)(=O)=O + [H]            99.3
tert-butyl              CC(C)(C)CC(=O)OCS(C)(=O)=O      CC(C)(C)CC(=O)O[CH]S(C)(=O)=O + [H]      99.4
ethynyl                 C#CCC(=O)OCS(C)(=O)=O           C#CCC(=O)O[CH]S(C)(=O)=O + [H]           99.4
vinyl                   C=CCC(=O)OCS(C)(=O)=O           C=CCC(=O)O[CH]S(C)(=O)=O + [H]           99.5
bromo                   CS(=O)(=O)COC(=O)CBr            CS(=O)(=O)[CH]OC(=O)CBr + [H]            99.5
dimethylamino           CN(C)CC(=O)OCS(C)(=O)=O         CN(C)CC(=O)O[CH]S(C)(=O)=O + [H]         99.6
hydroxy                 CS(=O)(=O)COC(=O)CO             CS(=O)(=O)[CH]OC(=O)CO + [H]             99.6
cyclopropyl             CS(=O)(=O)COC(=O)CC1CC1         CS(=O)(=O)[CH]OC(=O)CC1CC1 + [H]         99.6
ethyl                   CCCC(=O)OCS(C)(=O)=O            CCCC(=O)O[CH]S(C)(=O)=O + [H]            99.7
amino                   CS(=O)(=O)COC(=O)CN             CS(=O)(=O)[CH]OC(=O)CN + [H]             99.7
chloro                  CS(=O)(=O)COC(=O)CCl            CS(=O)(=O)[CH]OC(=O)CCl + [H]            99.8
H                       CC(=O)OCS(C)(=O)=O              CC(=O)O[CH]S(C)(=O)=O + [H]              99.8
fluoro                  CS(=O)(=O)COC(=O)CF             CS(=O)(=O)[CH]OC(=O)CF + [H]             99.8
trifluoromethyl         CS(=O)(=O)COC(=O)CC(F)(F)F      CS(=O)(=O)[CH]OC(=O)CC(F)(F)F + [H]      99.9
benzyl                  CS(=O)(=O)COC(=O)CCc1ccccc1     CS(=O)(=O)[CH]OC(=O)CCc1ccccc1 + [H]     100.1
carbamoyl               CS(=O)(=O)COC(=O)CC(N)=O        CS(=O)(=O)[CH]OC(=O)CC(N)=O + [H]        100.2
difluoromethyl          CS(=O)(=O)COC(=O)CC(F)F         CS(=O)(=O)[CH]OC(=O)CC(F)F + [H]         100.3
carboxy                 CS(=O)(=O)COC(=O)CC(=O)O        CS(=O)(=O)[CH]OC(=O)CC(=O)O + [H]        100.3
phenyl                  CS(=O)(=O)COC(=O)Cc1ccccc1      CS(=O)(=O)[CH]OC(=O)Cc1ccccc1 + [H]      100.4
hydroxymethyl           CS(=O)(=O)COC(=O)CCO            CS(=O)(=O)[CH]OC(=O)CCO + [H]            100.5
cyano                   CS(=O)(=O)COC(=O)CC#N           CS(=O)(=O)[CH]OC(=O)CC#N + [H]           100.6
mercapto                CS(=O)(=O)COC(=O)CS             CS(=O)(=O)[CH]OC(=O)CS + [H]             100.7
acetoxy                 CC(=O)OCC(=O)OCS(C)(=O)=O       CC(=O)OCC(=O)O[CH]S(C)(=O)=O + [H]       100.8
aminomethyl             CS(=O)(=O)COC(=O)CCN            CS(=O)(=O)[CH]OC(=O)CCN + [H]            101.2
nitro                   CS(=O)(=O)COC(=O)C[N+](=O)[O-]  CS(=O)(=O)[CH]OC(=O)C[N+](=O)[O-] + [H]  101.5
formyl                  CS(=O)(=O)COC(=O)CC=O           CS(=O)(=O)[CH]OC(=O)CC=O + [H]           101.5
methoxycarbonyl         COC(=O)CC(=O)OCS(C)(=O)=O       COC(=O)CC(=O)O[CH]S(C)(=O)=O + [H]       101.6
dimethoxyphosphoryloxy  COP(=O)(OC)OCC(=O)OCS(C)(=O)=O  COP(=O)(OC)OCC(=O)O[CH]S(C)(=O)=O + [H]  102.0
acetyl                  CC(=O)CC(=O)OCS(C)(=O)=O        CC(=O)CC(=O)O[CH]S(C)(=O)=O + [H]        102.1
methylthio              CSCC(=O)OCS(C)(=O)=O            CSCC(=O)O[CH]S(C)(=O)=O + [H]            102.2
methylsulfonyl          CS(=O)(=O)COC(=O)CS(C)(=O)=O    CS(=O)(=O)[CH]OC(=O)CS(C)(=O)=O + [H]    102.4
acetamido               CC(=O)NCC(=O)OCS(C)(=O)=O       CC(=O)NCC(=O)O[CH]S(C)(=O)=O + [H]       102.7

substituent      molecule                         product                                  bond dissociation enthalpy (kcal/mol)
tert-butyl       CSCC(=O)Nc1cccc(C(C)(C)C)c1      CSCC(=O)[N]c1cccc(C(C)(C)C)c1 + [H]      96.7
methyl           CSCC(=O)Nc1cccc(C)c1             CSCC(=O)[N]c1cccc(C)c1 + [H]             97.5
methoxy          COc1cccc(NC(=O)CSC)c1            COc1cccc([N]C(=O)CSC)c1 + [H]            97.9
amino            CSCC(=O)Nc1cccc(N)c1             CSCC(=O)[N]c1cccc(N)c1 + [H]             97.9
cyclopropyl      CSCC(=O)Nc1cccc(C2CC2)c1         CSCC(=O)[N]c1cccc(C2CC2)c1 + [H]         97.9
vinyl            C=Cc1cccc(NC(=O)CSC)c1           C=Cc1cccc([N]C(=O)CSC)c1 + [H]           98.0
hydroxymethyl    CSCC(=O)Nc1cccc(CO)c1            CSCC(=O)[N]c1cccc(CO)c1 + [H]            98.3
acetoxy          CSCC(=O)Nc1cccc(OC(C)=O)c1       CSCC(=O)[N]c1cccc(OC(C)=O)c1 + [H]       98.3
chloro           CSCC(=O)Nc1cccc(Cl)c1            CSCC(=O)[N]c1cccc(Cl)c1 + [H]            98.5
fluoro           CSCC(=O)Nc1cccc(F)c1             CSCC(=O)[N]c1cccc(F)c1 + [H]             98.7
hydroxy          CSCC(=O)Nc1cccc(O)c1             CSCC(=O)[N]c1cccc(O)c1 + [H]             98.8
mercapto         CSCC(=O)Nc1cccc(S)c1             CSCC(=O)[N]c1cccc(S)c1 + [H]             98.8
acetamido        CSCC(=O)Nc1cccc(NC(C)=O)c1       CSCC(=O)[N]c1cccc(NC(C)=O)c1 + [H]       98.9
methoxycarbonyl  COC(=O)c1cccc(NC(=O)CSC)c1       COC(=O)c1cccc([N]C(=O)CSC)c1 + [H]       98.9
aminomethyl      CSCC(=O)Nc1cccc(CN)c1            CSCC(=O)[N]c1cccc(CN)c1 + [H]            98.9
ethyl            CCc1cccc(NC(=O)CSC)c1            CCc1cccc([N]C(=O)CSC)c1 + [H]            99.0
formyl           CSCC(=O)Nc1cccc(C=O)c1           CSCC(=O)[N]c1cccc(C=O)c1 + [H]           99.1
dimethylamino    CSCC(=O)Nc1cccc(N(C)C)c1         CSCC(=O)[N]c1cccc(N(C)C)c1 + [H]         99.1
carboxy          CSCC(=O)Nc1cccc(C(=O)O)c1        CSCC(=O)[N]c1cccc(C(=O)O)c1 + [H]        99.1
isopropyl        CSCC(=O)Nc1cccc(C(C)C)c1         CSCC(=O)[N]c1cccc(C(C)C)c1 + [H]         99.2
methylthio       CSCC(=O)Nc1cccc(SC)c1            CSCC(=O)[N]c1cccc(SC)c1 + [H]            99.2
phenyl           CSCC(=O)Nc1cccc(-c2ccccc2)c1     CSCC(=O)[N]c1cccc(-c2ccccc2)c1 + [H]     99.2
H                CSCC(=O)Nc1ccccc1                CSCC(=O)[N]c1ccccc1 + [H]                99.3
nitro            CSCC(=O)Nc1cccc([N+](=O)[O-])c1  CSCC(=O)[N]c1cccc([N+](=O)[O-])c1 + [H]  99.6
acetyl           CSCC(=O)Nc1cccc(C(C)=O)c1        CSCC(=O)[N]c1cccc(C(C)=O)c1 + [H]        99.7
carbamoyl        CSCC(=O)Nc1cccc(C(N)=O)c1        CSCC(=O)[N]c1cccc(C(N)=O)c1 + [H]        100.0
ethynyl          C#Cc1cccc(NC(=O)CSC)c1           C#Cc1cccc([N]C(=O)CSC)c1 + [H]           100.1
bromo            CSCC(=O)Nc1cccc(Br)c1            CSCC(=O)[N]c1cccc(Br)c1 + [H]            100.2
trifluoromethyl  CSCC(=O)Nc1cccc(C(F)(F)F)c1      CSCC(=O)[N]c1cccc(C(F)(F)F)c1 + [H]      100.7
cyano            CSCC(=O)Nc1cccc(C#N)c1           CSCC(=O)[N]c1cccc(C#N)c1 + [H]           101.3
methylsulfonyl   CSCC(=O)Nc1cccc(S(C)(=O)=O)c1    CSCC(=O)[N]c1cccc(S(C)(=O)=O)c1 + [H]    101.6

substituent      molecule                            product                                     bond dissociation enthalpy (kcal/mol)
dimethylamino    COC(=O)c1ccc2cc(N(C)C)oc2c1         COC(=O)c1[c]cc2cc(N(C)C)oc2c1 + [H]         113.8
amino            COC(=O)c1ccc2cc(N)oc2c1             COC(=O)c1[c]cc2cc(N)oc2c1 + [H]             113.9
acetamido        COC(=O)c1ccc2cc(NC(C)=O)oc2c1       COC(=O)c1[c]cc2cc(NC(C)=O)oc2c1 + [H]       114.0
hydroxy          COC(=O)c1ccc2cc(O)oc2c1             COC(=O)c1[c]cc2cc(O)oc2c1 + [H]             114.0
cyclopropyl      COC(=O)c1ccc2cc(C3CC3)oc2c1         COC(=O)c1[c]cc2cc(C3CC3)oc2c1 + [H]         114.0
ethyl            CCc1cc2ccc(C(=O)OC)cc2o1            CCc1cc2c[c]c(C(=O)OC)cc2o1 + [H]            114.1
methoxy          COC(=O)c1ccc2cc(OC)oc2c1            COC(=O)c1[c]cc2cc(OC)oc2c1 + [H]            114.1
tert-butyl       COC(=O)c1ccc2cc(C(C)(C)C)oc2c1      COC(=O)c1[c]cc2cc(C(C)(C)C)oc2c1 + [H]      114.1
acetoxy          COC(=O)c1ccc2cc(OC(C)=O)oc2c1       COC(=O)c1[c]cc2cc(OC(C)=O)oc2c1 + [H]       114.1
isopropyl        COC(=O)c1ccc2cc(C(C)C)oc2c1         COC(=O)c1[c]cc2cc(C(C)C)oc2c1 + [H]         114.1
methyl           COC(=O)c1ccc2cc(C)oc2c1             COC(=O)c1[c]cc2cc(C)oc2c1 + [H]             114.1
aminomethyl      COC(=O)c1ccc2cc(CN)oc2c1            COC(=O)c1[c]cc2cc(CN)oc2c1 + [H]            114.2
methylthio       COC(=O)c1ccc2cc(SC)oc2c1            COC(=O)c1[c]cc2cc(SC)oc2c1 + [H]            114.2
vinyl            C=Cc1cc2ccc(C(=O)OC)cc2o1           C=Cc1cc2c[c]c(C(=O)OC)cc2o1 + [H]           114.2
hydroxymethyl    COC(=O)c1ccc2cc(CO)oc2c1            COC(=O)c1[c]cc2cc(CO)oc2c1 + [H]            114.2
fluoro           COC(=O)c1ccc2cc(F)oc2c1             COC(=O)c1[c]cc2cc(F)oc2c1 + [H]             114.2
H                COC(=O)c1ccc2ccoc2c1                COC(=O)c1[c]cc2ccoc2c1 + [H]                114.3
mercapto         COC(=O)c1ccc2cc(S)oc2c1             COC(=O)c1[c]cc2cc(S)oc2c1 + [H]             114.3
chloro           COC(=O)c1ccc2cc(Cl)oc2c1            COC(=O)c1[c]cc2cc(Cl)oc2c1 + [H]            114.3
carbamoyl        COC(=O)c1ccc2cc(C(N)=O)oc2c1        COC(=O)c1[c]cc2cc(C(N)=O)oc2c1 + [H]        114.3
bromo            COC(=O)c1ccc2cc(Br)oc2c1            COC(=O)c1[c]cc2cc(Br)oc2c1 + [H]            114.3
acetyl           COC(=O)c1ccc2cc(C(C)=O)oc2c1        COC(=O)c1[c]cc2cc(C(C)=O)oc2c1 + [H]        114.3
ethynyl          C#Cc1cc2ccc(C(=O)OC)cc2o1           C#Cc1cc2c[c]c(C(=O)OC)cc2o1 + [H]           114.4
methoxycarbonyl  COC(=O)c1ccc2cc(C(=O)OC)oc2c1       COC(=O)c1[c]cc2cc(C(=O)OC)oc2c1 + [H]       114.4
formyl           COC(=O)c1ccc2cc(C=O)oc2c1           COC(=O)c1[c]cc2cc(C=O)oc2c1 + [H]           114.4
carboxy          COC(=O)c1ccc2cc(C(=O)O)oc2c1        COC(=O)c1[c]cc2cc(C(=O)O)oc2c1 + [H]        114.5
methylsulfonyl   COC(=O)c1ccc2cc(S(C)(=O)=O)oc2c1    COC(=O)c1[c]cc2cc(S(C)(=O)=O)oc2c1 + [H]    114.5
trifluoromethyl  COC(=O)c1ccc2cc(C(F)(F)F)oc2c1      COC(=O)c1[c]cc2cc(C(F)(F)F)oc2c1 + [H]      114.6
cyano            COC(=O)c1ccc2cc(C#N)oc2c1           COC(=O)c1[c]cc2cc(C#N)oc2c1 + [H]           114.6
nitro            COC(=O)c1ccc2cc([N+](=O)[O-])oc2c1  COC(=O)c1[c]cc2cc([N+](=O)[O-])oc2c1 + [H]  114.7